# Calculated enthalpies of isomers (isolated molecules, 298.15 K)

## C14H16BrClN4O2S (±0.3 kcal/mol)

| isomer | relative enthalpy (kcal/mol) |
| --- | --- |
| O/N=C/c1c(CN[C@@H]2CCC[C@@](O)(Br)C2)cnc2snc(Cl)c12 | 0.0 |
| O/N=C\c1c(CN[C@@H]2CCC[C@](O)(Br)C2)cnc2snc(Cl)c12 | 0.4 |
| O/N=C\c1c(CN[C@@H]2CCC[C@@](O)(Br)C2)cnc2snc(Cl)c12 | 0.2 |
| O/N=C/c1c(CN[C@@H]2CCC[C@](O)(Br)C2)cnc2snc(Cl)c12 | 2.0 |

## C10H18ClNS (±0.2 kcal/mol)

| isomer | relative enthalpy (kcal/mol) |
| --- | --- |
| CCCN[C@@H]1[C@@H]2CCC[C@@H]2S[C@H]1Cl | 0.6 |
| CCCN[C@@H]1[C@@H]2CCC[C@@H]2S[C@@H]1Cl | 0.0 |
| CCCN[C@@H]1[C@@H]2CCC[C@H]2S[C@H]1Cl | 7.8 |
| CCCN[C@@H]1[C@@H]2CCC[C@H]2S[C@@H]1Cl | 9.1 |

## C8H10N2O2 (±0.5 kcal/mol)

| isomer | relative enthalpy (kcal/mol) |
| --- | --- |
| N#C/C=N\OC(=O)CC1CCC1 | 65.8 |
| O=C(CO)NCc1ccncc1 | 0.0 |
| Nc1ccc(CC(=O)NO)cc1 | 22.6 |
| NC/C=N/C(=O)Cc1ccco1 | 28.0 |
| CC#C/C=N\C(=O)CNC(C)=O | 36.0 |

## C8H13NO2 (±0.5 kcal/mol)

| isomer | relative enthalpy (kcal/mol) |
| --- | --- |
| CC#CC[C@@](N)(O)CC(C)=O | 12.6 |
| C=C(/C=C\CCO)NC(C)=O | 0.0 |